Reaction enthalpies from bond strengths (calculated, gas phase, 298.15 K, bond dissociation enthalpies in kJ/mol, from a machine-learned potential, ±2 kJ/mol)

OC(=S)Cc1ccccc1 + chloromethane, CCl → methane, C + OC(=S)C(Cl)c1ccccc1: ΔH -6 kJ/mol
  broken: H-C in OC(=S)Cc1ccccc1 362, C-Cl in chloromethane, CCl 350
  formed: H-C in methane, C 438, C-Cl in OC(=S)C(Cl)c1ccccc1 280